Reaction enthalpies from bond strengths (computed, isolated molecules, 298.15 K, bond dissociation enthalpies in kcal/mol, ±0.5 kcal/mol):

C=CCSC=CC1CC1 + CCl -> CSC=CC1CC1 + C=CCCl: ΔH 2.0 kcal/mol
  broken: S-C in C=CCSC=CC1CC1 52.5, C-Cl in CCl 83.6
  formed: S-C in CSC=CC1CC1 64.7, C-Cl in C=CCCl 69.4